# Calculated geometry (gas phase, Å, at the energy minimum)

## O=C(CCO[C@@H]1CCSO1)O[C@H]1CCc2cccnc2C1, C15H19NO4S

40
C15H19NO4S
O -2.241 2.148 0.364
C -2.333 1.111 -0.242
C -3.592 0.288 -0.347
C -3.345 -1.184 -0.102
O -2.772 -1.301 1.193
C -2.555 -2.621 1.588
C -1.895 -2.586 2.949
C -0.470 -2.117 2.670
S -0.067 -2.920 1.094
O -1.674 -3.310 0.725
O -1.330 0.551 -0.935
C -0.058 1.225 -0.873
C 0.639 0.941 0.442
C 1.941 1.730 0.490
C 2.773 1.544 -0.754
C 4.132 1.845 -0.758
C 4.869 1.683 -1.920
C 4.209 1.223 -3.054
N 2.911 0.927 -3.077
C 2.207 1.082 -1.947
C 0.754 0.693 -2.033
H -4.303 0.689 0.371
H -4.000 0.418 -1.351
H -4.289 -1.737 -0.140
H -2.665 -1.596 -0.847
H -3.485 -3.195 1.548
H -2.417 -1.908 3.621
H -1.894 -3.591 3.365
H -0.429 -1.037 2.557
H 0.233 -2.445 3.431
H -0.237 2.297 -0.971
H 0.832 -0.133 0.502
H -0.005 1.225 1.273
H 1.712 2.793 0.609
H 2.528 1.442 1.364
H 4.606 2.200 0.149
H 5.926 1.903 -1.953
H 4.745 1.084 -3.984
H 0.353 1.036 -2.986
H 0.684 -0.398 -2.030

Rotational constants (GHz): 0.481, 0.164, 0.143

## O/N=C/c1nnns1, C2H2N4OS

10
C2H2N4OS
O 1.351 1.258 -2.169
N 0.338 0.634 -1.467
C 0.708 0.362 -0.275
C -0.245 -0.300 0.599
N 0.054 -0.608 1.839
N -0.989 -1.216 2.455
N -2.039 -1.375 1.745
S -1.827 -0.766 0.194
H 0.957 1.411 -3.032
H 1.692 0.601 0.110

Rotational constants (GHz): 5.468, 1.062, 0.889

## O/N=C\c1nnns1, C2H2N4OS

10
C2H2N4OS
O 0.526 -0.244 -2.019
N 1.293 0.691 -1.336
C 0.923 0.794 -0.114
C -0.147 0.062 0.543
N -0.405 0.282 1.817
N -1.426 -0.485 2.253
N -1.945 -1.266 1.376
S -1.192 -1.110 -0.102
H 0.899 -0.226 -2.904
H 1.473 1.503 0.487

Rotational constants (GHz): 4.386, 1.451, 1.090

## C=C(C)[C@@H]1C(=O)N[C@H]1C#CC, C9H11NO

22
C9H11NO
C 0.980 2.677 -0.554
C 1.368 1.425 -0.301
C 2.670 0.867 -0.794
C 0.510 0.514 0.516
C 1.233 -0.395 1.536
O 1.907 -0.217 2.513
N 0.822 -1.525 0.883
C 0.045 -0.830 -0.147
C -1.389 -1.082 -0.133
C -2.579 -1.282 -0.116
C -4.018 -1.523 -0.086
H 1.592 3.343 -1.146
H 0.047 3.063 -0.169
H 3.183 1.581 -1.433
H 2.522 -0.054 -1.360
H 3.320 0.623 0.049
H -0.324 1.046 0.969
H 0.848 -2.495 1.152
H 0.450 -0.975 -1.149
H -4.398 -1.712 -1.088
H -4.246 -2.387 0.535
H -4.543 -0.662 0.323

Rotational constants (GHz): 1.663, 0.653, 0.539

## CC[C@@H](C)OC(=O)CCCO, C8H16O3

27
C8H16O3
C -2.263 2.694 0.102
C -1.739 2.020 1.360
C -0.415 1.317 1.150
C 0.147 0.709 2.416
O -0.667 0.256 0.193
C 0.375 -0.150 -0.539
O 1.477 0.345 -0.475
C -0.023 -1.266 -1.472
C 1.167 -1.938 -2.141
C 1.880 -2.927 -1.234
O 2.233 -2.380 0.025
H -3.209 3.199 0.292
H -2.424 1.964 -0.689
H -1.554 3.437 -0.264
H -1.594 2.760 2.150
H -2.463 1.294 1.735
H 0.310 1.996 0.702
H 0.350 1.492 3.145
H -0.569 0.010 2.846
H 1.075 0.180 2.209
H -0.686 -0.821 -2.216
H -0.624 -1.980 -0.908
H 1.868 -1.170 -2.474
H 0.832 -2.474 -3.030
H 2.764 -3.318 -1.747
H 1.225 -3.772 -1.017
H 2.527 -1.476 -0.119

Rotational constants (GHz): 2.184, 0.550, 0.483

## CP(C)CC(=O)SCc1ccco1, C9H13O2PS

26
C9H13O2PS
C -0.896 -0.989 -1.686
P -2.393 0.063 -1.533
C -1.614 1.713 -1.704
C -2.717 0.015 0.307
C -1.496 0.214 1.148
O -0.969 1.286 1.336
S -0.841 -1.305 1.805
C 0.744 -0.661 2.418
C 1.715 -0.438 1.326
C 2.093 0.668 0.634
C 3.030 0.222 -0.353
C 3.142 -1.118 -0.185
O 2.348 -1.541 0.835
H -0.049 -0.624 -1.103
H -0.616 -1.005 -2.739
H -1.121 -2.010 -1.382
H -0.774 1.851 -1.024
H -2.352 2.492 -1.519
H -1.268 1.811 -2.733
H -3.424 0.819 0.515
H -3.191 -0.941 0.528
H 1.112 -1.401 3.126
H 0.539 0.272 2.935
H 1.729 1.665 0.805
H 3.550 0.817 -1.082
H 3.721 -1.878 -0.675

Rotational constants (GHz): 0.911, 0.461, 0.386